Proton affinity by substituent, calculated (gas phase, 298.15 K, from a machine-learned potential, ±2 kJ/mol)

substituent: molecule; product; proton affinity (kJ/mol)
propargyl: C#CCCC(=O)OC(C=C)C=O; C#CCCC(=[OH+])OC(C=C)C=O; 855
propynyl: C=CC(C=O)OC(=O)CC#CC; C=CC(C=O)OC(=[OH+])CC#CC; 862
hydroxymethyl: C=CC(C=O)OC(=O)CCO; C=CC(C=O)OC(=[OH+])CCO; 875
4-aminophenyl: C=CC(C=O)OC(=O)Cc1ccc(N)cc1; C=CC(C=O)OC(=[OH+])Cc1ccc(N)cc1; 884
2-hydroxyethyl: C=CC(C=O)OC(=O)CCCO; C=CC(C=O)OC(=[OH+])CCCO; 904

formyl: O=CCNCBr; O=CC[NH2+]CBr; 862
carboxy: O=C(O)CNCBr; O=C(O)C[NH2+]CBr; 866
ethynyl: C#CCNCBr; C#CC[NH2+]CBr; 866
methoxy: COCNCBr; COC[NH2+]CBr; 871
phenyl: BrCNCc1ccccc1; BrC[NH2+]Cc1ccccc1; 892